# Geometry, computed (isolated molecules, Å, at the energy minimum)

28
C10H13FN2O2
C -0.071 -2.848 2.153
F 2.278 2.892 -1.541
N -1.613 3.781 -2.003
C -0.779 -1.646 1.538
H 0.148 -3.947 0.312
H -0.884 5.395 -3.043
H 0.902 -0.305 1.594
H 0.570 -2.520 2.973
H 1.865 -0.959 -0.566
C 0.053 2.315 -1.115
C -1.268 2.679 -1.314
O 1.723 -2.638 0.537
H -1.100 0.950 0.823
C 0.995 3.180 -1.690
C -0.476 0.382 0.126
C 0.235 -0.740 0.844
H -1.334 -1.090 2.295
O 0.510 1.243 -0.442
H -1.116 -0.014 -0.670
C 1.081 -1.564 -0.119
H 0.437 -1.951 -0.924
N 0.690 4.249 -2.360
H -1.506 -1.997 0.798
C -0.623 4.506 -2.488
H -2.080 2.085 -0.919
H 1.367 -4.347 1.536
C 0.786 -3.535 1.105
H -0.795 -3.556 2.559
SMILES: Fc1ncncc1OC[C@H]1CCCOC1

35
C11H19N3O2
H 2.829 2.721 2.227
N 0.512 1.895 0.173
H 0.204 -2.534 -1.663
H -0.414 1.703 -2.119
N 0.859 -3.631 0.448
O 0.310 2.015 2.437
H -0.223 -0.597 -3.154
C 0.921 2.277 1.411
H 1.782 -3.337 0.739
C 1.532 -0.259 -2.088
C -0.732 0.799 -1.598
C -1.987 1.361 0.533
H -1.783 0.645 -1.845
H 1.169 2.008 -0.583
N 0.005 -1.453 0.082
C -0.126 -2.655 0.880
H -2.687 -0.447 1.696
H -2.684 1.887 -0.117
H 2.102 -1.196 -2.212
H -1.420 -1.874 -1.446
H 1.928 4.128 1.677
H -2.734 -0.624 -0.069
C -2.212 -0.153 0.763
C 2.188 3.099 1.435
H 2.724 3.081 0.488
O 2.115 0.798 -1.991
H 0.675 -4.531 0.869
C -0.665 -0.321 0.683
H -1.119 -3.115 0.766
C -0.347 -1.663 -1.311
H -0.253 -0.164 1.678
H -1.870 1.888 1.474
C -0.610 1.018 -0.084
C 0.033 -0.421 -2.102
H -0.022 -2.350 1.926
SMILES: CC(=O)N[C@]12CC[C@H]1N(CN)C[C@H](C=O)C2

35
C11H19N3O2
N -1.398 0.612 1.185
H 2.542 -0.992 1.442
C 2.396 0.556 -1.589
H -0.067 -2.117 2.234
H 0.476 -0.435 -3.027
C -0.441 -0.411 0.815
H -1.669 -1.577 -3.596
O -2.327 -2.859 -2.198
C 0.406 -0.740 -1.981
H -2.342 0.507 0.858
H 0.504 -0.513 2.780
N 1.017 0.296 -1.171
H 3.160 1.677 -0.066
H 0.918 -1.714 -1.891
C 0.919 0.052 0.251
C -1.127 -1.392 -0.135
C -1.740 -1.857 -2.528
H 1.617 -2.057 0.368
C -1.055 -0.916 -1.575
H -0.633 -2.362 -0.077
H -2.002 3.593 2.244
C 0.340 -1.157 1.922
C -2.326 2.558 2.294
H -3.159 2.402 1.612
H -1.535 0.063 -1.693
C -1.141 1.668 2.002
H 2.337 2.536 -1.178
O -0.044 1.885 2.491
H 1.207 0.956 0.780
C 1.572 -1.160 0.984
N 2.975 1.762 -1.055
H -2.158 -1.565 0.182
H 2.385 0.624 -2.677
H -2.662 2.360 3.311
H 3.055 -0.280 -1.317
SMILES: CC(=O)N[C@]12CC[C@H]1N(CN)C[C@@H](C=O)C2